Computed tautomers (gas phase, 298.15 K, from a machine-learned potential, ±0.2 kcal/mol)

| tautomer A | tautomer B | ΔH (A to B) (kcal/mol) | ΔG (A to B) (kcal/mol) |
| --- | --- | --- | --- |
| OC=CO | O=CCO | -7.4 | -6.9 |